Relaxed molecules, computed positions (Å). Atoms in no particular order

Positions:
H1 2.627 3.406 -2.326
C2 0.362 0.971 0.108
C3 -4.213 -1.682 -0.499
H4 -4.835 -0.886 -0.088
H5 0.086 -1.132 -0.284
H6 4.284 4.189 -0.607
Si7 -2.675 -1.932 0.533
H8 1.895 3.113 0.036
H9 -4.816 -2.592 -0.530
H10 -0.729 -3.468 0.388
H11 2.091 0.135 -0.725
H12 3.977 2.568 1.290
C13 -1.687 -0.357 0.553
H14 4.294 1.224 0.175
H15 -2.195 -4.238 -0.216
C16 3.139 2.679 -1.699
H17 -1.337 -3.071 -1.221
C18 4.364 3.137 -0.880
H19 -2.143 0.555 0.936
H20 3.372 1.795 -2.293
H21 5.352 2.951 -1.292
C22 3.871 2.225 0.262
H23 -2.303 -2.564 2.904
H24 -3.795 -3.278 2.286
C25 2.455 2.268 -0.369
H26 -0.118 1.865 0.494
H27 -3.958 -1.412 -1.524
C28 -3.177 -2.378 2.278
H29 -3.754 -1.575 2.740
C30 1.624 1.041 -0.344
C31 -1.634 -3.302 -0.197
C32 -0.420 -0.254 0.110

Bonds of each atom but hydrogen, with their lengths:
C2: H26 1.086, C30 1.342, C32 1.453
C3: H4 1.091, Si7 1.869, H9 1.092, H27 1.090
Si7: C3 1.869, C13 1.859, C28 1.870, C31 1.869
C13: Si7 1.859, H19 1.089, C32 1.346
C16: H1 1.088, C18 1.543, H20 1.090, C25 1.551
C18: H6 1.090, C16 1.543, H21 1.087, C22 1.542
C22: H12 1.089, H14 1.090, C18 1.542, C25 1.551
C25: H8 1.092, C16 1.551, C22 1.551, C30 1.482
C28: Si7 1.870, H23 1.091, H24 1.092, H29 1.091
C30: C2 1.342, H11 1.088, C25 1.482
C31: Si7 1.869, H10 1.090, H15 1.091, H17 1.091
C32: C2 1.453, H5 1.087, C13 1.346

Double bonds: C2=C30, C13=C32

SMILES: C[Si](C)(C)/C=C/C=C/C1CCC1

Atoms in the order of the SMILES: C31, Si7, C28, C3, C13, C32, C2, C30, C25, C22, C18, C16

---

Positions:
C1 0.996 -1.505 -1.519
O2 0.939 -1.474 1.765
H3 2.174 -0.441 2.961
H4 -3.052 1.914 -2.076
H5 1.431 -1.688 -2.495
C6 1.190 -0.313 2.508
P7 -0.508 0.286 -0.372
H8 0.745 2.284 0.183
C9 0.599 1.290 0.588
H10 -2.127 0.563 -2.774
H11 -3.124 0.305 -1.317
H12 0.309 -2.304 -1.254
C13 -2.495 1.011 -1.853
H14 1.774 -1.432 -0.763
C15 1.206 0.978 1.738
H16 0.479 -0.200 3.337
H17 1.791 1.761 2.211
H18 0.030 -1.430 1.428
O19 -1.390 1.412 -1.029
O20 0.283 -0.262 -1.627
O21 -1.247 -0.755 0.358

Bonds of each atom but hydrogen, with their lengths:
C1: H5 1.084, H12 1.087, H14 1.087, O20 1.437
O2: C6 1.401, H18 0.970
C6: O2 1.401, H3 1.091, C15 1.503, H16 1.098
P7: C9 1.776, O19 1.574, O20 1.581, O21 1.471
C9: P7 1.776, H8 1.083, C15 1.337
C13: H4 1.084, H10 1.088, H11 1.087, O19 1.436
C15: C6 1.503, C9 1.337, H17 1.086
O19: P7 1.574, C13 1.436
O20: C1 1.437, P7 1.581
O21: P7 1.471

Double bonds: P7=O21, C9=C15

SMILES: COP(=O)(/C=C\CO)OC

Atoms in the order of the SMILES: C1, O20, P7, O21, C9, C15, C6, O2, O19, C13

---

Positions:
H1 -1.740 -0.663 3.261
C2 1.552 1.729 -1.291
H3 1.369 1.928 0.837
H4 1.884 2.748 -1.429
C5 1.416 0.886 -2.389
H6 0.367 -1.905 -0.777
C7 -2.412 -0.771 0.607
H8 0.568 -1.621 1.630
H9 -2.272 -0.328 -0.380
F10 -2.187 -2.121 0.475
C11 0.702 -0.887 -0.918
C12 1.262 1.265 -0.013
H13 1.641 1.246 -3.382
H14 -1.464 1.391 2.001
F15 -3.732 -0.618 0.941
Si16 -1.289 -0.074 1.987
C17 0.838 -0.049 0.191
C18 0.476 -0.535 1.568
H19 0.884 -1.088 -3.043
H20 1.145 -0.109 2.319
C21 0.990 -0.424 -2.197

Bonds of each atom but hydrogen, with their lengths:
C2: H4 1.081, C5 1.391, C12 1.390
C5: C2 1.391, H13 1.080, C21 1.391
C7: H9 1.091, F10 1.375, F15 1.370, Si16 1.911
F10: C7 1.375
C11: H6 1.081, C17 1.397, C21 1.390
C12: C2 1.390, H3 1.083, C17 1.396
F15: C7 1.370
Si16: H1 1.474, C7 1.911, H14 1.475, C18 1.872
C17: C11 1.397, C12 1.396, C18 1.504
C18: H8 1.092, Si16 1.872, C17 1.504, H20 1.092
C21: C5 1.391, C11 1.390, H19 1.081

Aromatic bonds: C2:C5, C2:C12, C5:C21, C11:C17, C11:C21, C12:C17

SMILES: FC(F)[SiH2]Cc1ccccc1

Atoms in the order of the SMILES: F15, C7, F10, Si16, C18, C17, C12, C2, C5, C21, C11

---

Positions:
O1 1.381 -0.631 0.783
H2 -0.395 -2.800 -0.866
F3 0.602 2.487 0.584
F4 1.406 1.505 2.369
C5 0.418 1.471 1.465
H6 0.885 -1.314 -2.289
C7 0.491 0.170 0.659
Si8 -0.394 -1.523 -1.595
H9 -0.541 1.609 1.961
O10 -1.669 0.555 -0.224
C11 -0.649 -0.095 -0.326
H12 -1.532 -1.438 -2.522

Bonds of each atom but hydrogen, with their lengths:
O1: C7 1.204
F3: C5 1.357
F4: C5 1.340
C5: F3 1.357, F4 1.340, C7 1.532, H9 1.088
C7: O1 1.204, C5 1.532, C11 1.530
Si8: H2 1.470, H6 1.470, C11 1.927, H12 1.470
O10: C11 1.214
C11: C7 1.530, Si8 1.927, O10 1.214

Double bonds: O1=C7, O10=C11

SMILES: O=C([SiH3])C(=O)C(F)F

Atoms in the order of the SMILES: O10, C11, Si8, C7, O1, C5, F3, F4

---

Positions:
H1 2.202 2.659 -1.481
H2 -0.453 -3.379 0.671
H3 -0.416 -1.425 -0.923
H4 0.642 2.255 -2.234
C5 1.033 1.262 -0.397
O6 1.942 0.574 -0.012
H7 0.974 -2.589 0.804
H8 -2.231 -1.120 1.563
H9 0.676 3.315 -0.834
C10 -1.789 -0.733 0.658
H11 -2.467 -0.333 -0.078
O12 -0.259 1.043 -0.062
C13 1.155 2.455 -1.295
C14 -0.461 -0.071 0.782
N15 -0.025 -2.503 0.937
C16 -0.540 -1.418 0.155
H17 0.015 0.007 1.746

Bonds of each atom but hydrogen, with their lengths:
C5: O6 1.203, O12 1.353, C13 1.498
O6: C5 1.203
C10: H8 1.079, H11 1.078, C14 1.489, C16 1.511
O12: C5 1.353, C14 1.412
C13: H1 1.083, H4 1.089, C5 1.498, H9 1.087
C14: C10 1.489, O12 1.412, C16 1.488, H17 1.078
N15: H2 1.011, H7 1.011, C16 1.433
C16: H3 1.085, C10 1.511, C14 1.488, N15 1.433

Double bond: C5=O6

SMILES: CC(=O)O[C@H]1C[C@@H]1N

Atoms in the order of the SMILES: C13, C5, O6, O12, C14, C10, C16, N15

---

Positions:
C1 1.602 -1.148 0.949
O2 -0.033 -2.063 -2.424
C3 0.437 0.287 -0.047
H4 1.311 -3.708 -2.535
H5 -1.872 4.004 1.524
C6 0.523 -1.258 -0.153
H7 -0.378 -1.769 0.181
O8 0.296 2.858 0.909
H9 1.922 0.931 1.517
H10 -2.722 2.444 1.702
N11 1.435 0.205 1.018
C12 0.991 -1.817 -1.453
H13 0.815 0.798 -0.935
H14 1.889 -1.369 -1.866
O15 2.323 -1.925 1.518
H16 -1.298 0.304 1.219
H17 0.066 -3.793 -1.186
C18 -2.073 3.041 1.063
C19 -0.892 0.867 0.373
H20 -2.599 3.194 0.119
C21 -0.783 2.317 0.794
C22 0.659 -3.181 -1.854
H23 -1.620 0.781 -0.437

Bonds of each atom but hydrogen, with their lengths:
C1: C6 1.546, N11 1.365, O15 1.203
O2: C12 1.432, C22 1.433
C3: C6 1.551, N11 1.462, H13 1.092, C19 1.510
C6: C1 1.546, C3 1.551, H7 1.088, C12 1.490
O8: C21 1.212
N11: C1 1.365, C3 1.462, H9 1.007
C12: O2 1.432, C6 1.490, H14 1.085, C22 1.460
O15: C1 1.203
C18: H5 1.086, H10 1.089, H20 1.091, C21 1.504
C19: C3 1.510, H16 1.094, C21 1.514, H23 1.092
C21: O8 1.212, C18 1.504, C19 1.514
C22: O2 1.433, H4 1.080, C12 1.460, H17 1.083

Double bonds: C1=O15, O8=C21

SMILES: CC(=O)C[C@H]1NC(=O)[C@@H]1[C@H]1CO1

Atoms in the order of the SMILES: C18, C21, O8, C19, C3, N11, C1, O15, C6, C12, C22, O2

---

Positions:
C1 2.703 2.503 0.379
O2 -0.804 -1.121 1.468
H3 -2.793 -1.964 -0.158
C4 -0.644 -1.609 0.154
H5 1.120 0.896 1.731
H6 3.042 1.468 0.434
H7 0.109 -1.017 -0.382
H8 -1.220 0.480 2.590
C9 0.260 1.852 0.057
O10 -2.195 -0.270 -1.292
H11 3.485 3.099 -0.084
H12 -0.225 -3.280 2.302
C13 -0.991 0.294 1.541
C14 0.232 1.048 1.128
H15 -0.939 -1.378 -2.596
H16 0.399 3.443 -2.044
H17 2.563 2.851 1.403
C18 1.328 3.374 -1.496
H19 -2.726 -1.798 -2.671
H20 -1.846 0.603 0.938
H21 -0.017 -3.505 -0.744
C22 -0.045 -3.735 1.340
H23 -0.643 1.953 -0.537
H24 0.273 -4.767 1.309
H25 2.172 3.943 -1.862
C26 -1.896 -1.415 -2.091
C27 -0.201 -3.039 0.217
C28 -1.927 -1.516 -0.635
C29 1.425 2.609 -0.399

Bonds of each atom but hydrogen, with their lengths:
C1: H6 1.090, H11 1.087, H17 1.091, C29 1.500
O2: C4 1.411, C13 1.429
C4: O2 1.411, H7 1.098, C27 1.498, C28 1.509
C9: C14 1.339, H23 1.086, C29 1.462
O10: C26 1.428, C28 1.434
C13: O2 1.429, H8 1.090, C14 1.495, H20 1.091
C14: H5 1.084, C9 1.339, C13 1.495
C18: H16 1.081, H25 1.082, C29 1.341
C22: H12 1.079, H24 1.080, C27 1.330
C26: O10 1.428, H15 1.083, H19 1.083, C28 1.460
C27: C4 1.498, H21 1.084, C22 1.330
C28: H3 1.085, C4 1.509, O10 1.434, C26 1.460
C29: C1 1.500, C9 1.462, C18 1.341

Double bonds: C9=C14, C18=C29, C22=C27

SMILES: C=C[C@H](OC/C=C/C(=C)C)[C@@H]1CO1

Atoms in the order of the SMILES: C22, C27, C4, O2, C13, C14, C9, C29, C18, C1, C28, C26, O10

---

Positions:
C1 2.385 -0.857 -0.887
C2 -2.225 -0.558 -0.154
H3 -2.188 0.922 -1.818
H4 1.407 -0.835 1.810
H5 -1.850 -1.559 0.001
C6 0.548 -0.951 1.152
H7 3.171 -0.791 -0.139
N8 0.778 1.372 1.141
H9 2.021 0.140 -1.126
C10 0.002 0.402 0.819
C11 -1.328 0.596 0.202
H12 -0.205 -1.555 1.655
H13 -1.815 1.502 0.530
H14 2.781 -1.322 -1.787
H15 -0.777 -0.241 -1.783
H16 -3.280 -0.431 0.026
O17 0.224 2.617 0.790
C18 -1.582 0.236 -1.248
H19 0.885 3.226 1.124
S20 1.047 -1.911 -0.306

Bonds of each atom but hydrogen, with their lengths:
C1: H7 1.087, H9 1.088, H14 1.088, S20 1.800
C2: H5 1.080, C11 1.504, H16 1.078, C18 1.497
C6: H4 1.088, C10 1.497, H12 1.089, S20 1.816
N8: C10 1.283, O17 1.407
C10: C6 1.497, N8 1.283, C11 1.479
C11: C2 1.504, C10 1.479, H13 1.080, C18 1.515
O17: N8 1.407, H19 0.959
C18: C2 1.497, H3 1.078, C11 1.515, H15 1.078
S20: C1 1.800, C6 1.816

Double bond: N8=C10

SMILES: CSC/C(=N/O)C1CC1

Atoms in the order of the SMILES: C1, S20, C6, C10, N8, O17, C11, C18, C2